Enthalpies of isomers of C8H13NO4 (computed, isolated molecules, 298.15 K, from a machine-learned potential, ±0.6 kcal/mol):

isomer                             ΔH relative to the lowest isomer listed (kcal/mol)
CC(=O)O[C@@H]1CCC[C@@H](C(=O)O)N1  0.0
CC(=O)ON1CC[C@@H](CO)CC1=O         45.7
CO/C(C[C@@H]1CO1)=N/COC(C)=O       60.6